# Calculated enthalpies of homolysis (gas phase, 298.15 K, some bonds left out, ±2 kJ/mol)

## CC(C)c1nccc(C(C)(C)C)n1

{"bond": "C-H", "radicals_formed": "CC(C)c1nc[c]c(C(C)(C)C)n1 + [H]", "enthalpy_of_homolysis_kj_per_mol": 473.7}
{"bond": "C-H", "radicals_formed": "CC(C)c1n[c]cc(C(C)(C)C)n1 + [H]", "enthalpy_of_homolysis_kj_per_mol": 443.1}
{"bond": "C-H", "radicals_formed": "[CH2]C(C)(C)c1ccnc(C(C)C)n1 + [H]", "enthalpy_of_homolysis_kj_per_mol": 428.7}
{"bond": "C-H", "radicals_formed": "[CH2]C(C)c1nccc(C(C)(C)C)n1 + [H]", "enthalpy_of_homolysis_kj_per_mol": 428.0}
{"bond": "C-C", "radicals_formed": "C[CH]C + CC(C)(C)c1ccn[c]n1", "enthalpy_of_homolysis_kj_per_mol": 418.4}
{"bond": "C-C", "radicals_formed": "CC(C)c1n[c]ccn1 + C[C](C)C", "enthalpy_of_homolysis_kj_per_mol": 401.4}
{"bond": "C-H", "radicals_formed": "C[C](C)c1nccc(C(C)(C)C)n1 + [H]", "enthalpy_of_homolysis_kj_per_mol": 362.6}
{"bond": "C-C", "radicals_formed": "[CH3] + C[CH]c1nccc(C(C)(C)C)n1", "enthalpy_of_homolysis_kj_per_mol": 327.4}
{"bond": "C-C", "radicals_formed": "C[C](C)c1ccnc(C(C)C)n1 + [CH3]", "enthalpy_of_homolysis_kj_per_mol": 319.6}

## COc1nnon1

{"bond": "C-O", "radicals_formed": "C[O] + [c]1nnon1", "enthalpy_of_homolysis_kj_per_mol": 475.6}
{"bond": "C-H", "radicals_formed": "[CH2]Oc1nnon1 + [H]", "enthalpy_of_homolysis_kj_per_mol": 421.4}

## CC(C)C(C)N=O

{"bond": "C-H", "radicals_formed": "[CH2]C(C)C(C)N=O + [H]", "enthalpy_of_homolysis_kj_per_mol": 425.1}
{"bond": "C-H", "radicals_formed": "[CH2]C(N=O)C(C)C + [H]", "enthalpy_of_homolysis_kj_per_mol": 415.6}
{"bond": "C-C", "radicals_formed": "[CH3] + C[CH]C(C)N=O", "enthalpy_of_homolysis_kj_per_mol": 360.3}
{"bond": "C-H", "radicals_formed": "C[C](N=O)C(C)C + [H]", "enthalpy_of_homolysis_kj_per_mol": 282.5}
{"bond": "C-C", "radicals_formed": "CC(C)[CH]N=O + [CH3]", "enthalpy_of_homolysis_kj_per_mol": 252.1}
{"bond": "C-C", "radicals_formed": "C[CH]C + C[CH]N=O", "enthalpy_of_homolysis_kj_per_mol": 239.3}
{"bond": "C-N", "radicals_formed": "C[CH]C(C)C + [N]=O", "enthalpy_of_homolysis_kj_per_mol": 168.6}

## c1nnc2c(n1)CCC2

{"bond": "C-H", "radicals_formed": "[c]1nnc2c(n1)CCC2 + [H]", "enthalpy_of_homolysis_kj_per_mol": 460.2}
{"bond": "C-H", "radicals_formed": "[CH]1Cc2ncnnc2C1 + [H]", "enthalpy_of_homolysis_kj_per_mol": 407.4}
{"bond": "C-H", "radicals_formed": "[CH]1CCc2ncnnc21 + [H]", "enthalpy_of_homolysis_kj_per_mol": 368.1}
{"bond": "C-H", "radicals_formed": "[CH]1CCc2nncnc21 + [H]", "enthalpy_of_homolysis_kj_per_mol": 364.3}

## OC1CC1c1ccc(F)cc1

{"bond": "C-F", "radicals_formed": "OC1CC1c1cc[c]cc1 + [F]", "enthalpy_of_homolysis_kj_per_mol": 529.8}
{"bond": "C-H", "radicals_formed": "OC1CC1c1c[c]c(F)cc1 + [H]", "enthalpy_of_homolysis_kj_per_mol": 481.4}
{"bond": "C-H", "radicals_formed": "OC1CC1c1[c]cc(F)cc1 + [H]", "enthalpy_of_homolysis_kj_per_mol": 473.6}
{"bond": "C-C", "radicals_formed": "OC1[CH]C1 + Fc1cc[c]cc1", "enthalpy_of_homolysis_kj_per_mol": 472.9}
{"bond": "C-H", "radicals_formed": "OC1[CH]C1c1ccc(F)cc1 + [H]", "enthalpy_of_homolysis_kj_per_mol": 453.7}
{"bond": "C-H", "radicals_formed": "O[C]1CC1c1ccc(F)cc1 + [H]", "enthalpy_of_homolysis_kj_per_mol": 427.6}
{"bond": "C-O", "radicals_formed": "[OH] + Fc1ccc(C2[CH]C2)cc1", "enthalpy_of_homolysis_kj_per_mol": 427.0}
{"bond": "C-H", "radicals_formed": "OC1C[C]1c1ccc(F)cc1 + [H]", "enthalpy_of_homolysis_kj_per_mol": 410.7}

## CCc1ccc2cc(CN)oc2c1

{"bond": "C-H", "radicals_formed": "CCc1ccc2[c]c(CN)oc2c1 + [H]", "enthalpy_of_homolysis_kj_per_mol": 501.9}
{"bond": "C-H", "radicals_formed": "CCc1[c]c2oc(CN)cc2cc1 + [H]", "enthalpy_of_homolysis_kj_per_mol": 480.4}
{"bond": "C-H", "radicals_formed": "CCc1c[c]c2cc(CN)oc2c1 + [H]", "enthalpy_of_homolysis_kj_per_mol": 473.6}
{"bond": "C-H", "radicals_formed": "CCc1[c]cc2cc(CN)oc2c1 + [H]", "enthalpy_of_homolysis_kj_per_mol": 473.0}
{"bond": "C-C", "radicals_formed": "CCc1ccc2c[c]oc2c1 + [CH2]N", "enthalpy_of_homolysis_kj_per_mol": 439.4}
{"bond": "C-C", "radicals_formed": "[CH2]C + NCc1cc2cc[c]cc2o1", "enthalpy_of_homolysis_kj_per_mol": 428.3}
{"bond": "C-H", "radicals_formed": "[CH2]Cc1ccc2cc(CN)oc2c1 + [H]", "enthalpy_of_homolysis_kj_per_mol": 425.8}
{"bond": "N-H", "radicals_formed": "CCc1ccc2cc(C[NH])oc2c1 + [H]", "enthalpy_of_homolysis_kj_per_mol": 423.6}
{"bond": "C-H", "radicals_formed": "C[CH]c1ccc2cc(CN)oc2c1 + [H]", "enthalpy_of_homolysis_kj_per_mol": 363.4}
{"bond": "C-H", "radicals_formed": "CCc1ccc2cc([CH]N)oc2c1 + [H]", "enthalpy_of_homolysis_kj_per_mol": 333.8}
{"bond": "C-C", "radicals_formed": "[CH3] + [CH2]c1ccc2cc(CN)oc2c1", "enthalpy_of_homolysis_kj_per_mol": 320.6}
{"bond": "C-N", "radicals_formed": "[CH2]c1cc2ccc(CC)cc2o1 + [NH2]", "enthalpy_of_homolysis_kj_per_mol": 291.8}

## CSCOS(C)(=O)=O

{"bond": "C-H", "radicals_formed": "[CH2]S(=O)(=O)OCSC + [H]", "enthalpy_of_homolysis_kj_per_mol": 437.8}
{"bond": "C-H", "radicals_formed": "[CH2]SCOS(C)(=O)=O + [H]", "enthalpy_of_homolysis_kj_per_mol": 399.9}
{"bond": "C-H", "radicals_formed": "CS[CH]OS(C)(=O)=O + [H]", "enthalpy_of_homolysis_kj_per_mol": 398.2}
{"bond": "C-O", "radicals_formed": "[CH2]SC + CS([O])(=O)=O", "enthalpy_of_homolysis_kj_per_mol": 330.9}
{"bond": "O-S", "radicals_formed": "CSC[O] + C[S](=O)=O", "enthalpy_of_homolysis_kj_per_mol": 326.2}
{"bond": "C-S", "radicals_formed": "CSCO[S](=O)=O + [CH3]", "enthalpy_of_homolysis_kj_per_mol": 321.9}
{"bond": "C-S", "radicals_formed": "[CH3] + CS(=O)(=O)OC[S]", "enthalpy_of_homolysis_kj_per_mol": 313.0}
{"bond": "C-S", "radicals_formed": "C[S] + [CH2]OS(C)(=O)=O", "enthalpy_of_homolysis_kj_per_mol": 303.7}